# Calculated tautomeric equilibria (gas phase, 298.15 K, ±1.5 to 4 kJ/mol)

tautomer A	tautomer B	ΔH (A to B) (kJ/mol)	ΔG (A to B) (kJ/mol)
COc1ccc(C=NOC(O)=CC2CC2)cc1	COc1ccc(C=NOC(=O)CC2CC2)cc1	-89	-88
OC(=Nc1cccc(F)c1)c1cc(OC(F)(F)F)ccn1	O=C(Nc1cccc(F)c1)c1cc(OC(F)(F)F)ccn1	-50	-50
NCc1csc(=S)[nH]1	NCc1csc(S)n1	15	12